**Isomers, computed (gas phase, 298.15 K, from a machine-learned potential, ±0.2 kcal/mol)**

**C3H5N3O4**

isomer: relative enthalpy (kcal/mol)
O=[N+]([O-])C/C=N/C[N+](=O)[O-]: 0.0
O=[N+]([O-])C/C=N\C[N+](=O)[O-]: 3.1

**C10H14O2**

C=C[C@@H]1CCC(=O)[C@@H](C(C)=O)C1: 0.0
C=C[C@@H]1CCC(=O)[C@H](C(C)=O)C1: 0.1